## Computed geometry (isolated molecules, Å, at the energy minimum)

### COC(CCl)(Cc1ccc(C)cc1)OC, C12H17ClO2

32
COC(CCl)(Cc1ccc(C)cc1)OC
C -2.0936 3.1834 0.8109
O -2.2661 2.1850 -0.1806
C -1.4390 1.0584 -0.0561
C -1.7822 0.1739 -1.2491
Cl -1.3656 0.9334 -2.8029
C 0.0464 1.4229 0.0150
C 0.9766 0.2439 -0.0974
C 1.6772 0.0021 -1.2772
C 2.5233 -1.0964 -1.3942
C 2.6976 -1.9836 -0.3355
C 3.6300 -3.1566 -0.4508
C 2.0012 -1.7355 0.8480
C 1.1556 -0.6403 0.9684
O -1.7081 0.3604 1.1427
C -3.0427 -0.0940 1.3128
H -2.0623 2.7480 1.8104
H -2.9538 3.8410 0.7300
H -1.1866 3.7641 0.6396
H -1.2314 -0.7595 -1.1805
H -2.8505 -0.0125 -1.2746
H 0.2492 2.1351 -0.7836
H 0.2059 1.9257 0.9687
H 1.5502 0.6719 -2.1171
H 3.0518 -1.2652 -2.3238
H 4.6188 -2.9071 -0.0639
H 3.2598 -4.0089 0.1166
H 3.7480 -3.4621 -1.4888
H 2.1220 -2.4100 1.6864
H 0.6170 -0.4728 1.8904
H -3.7607 0.6659 1.0053
H -3.2256 -1.0152 0.7576
H -3.1624 -0.2956 2.3732

Rotational constants (GHz): 0.879, 0.328, 0.282

### COC(CCl)(Cc1ccc(N)cc1)OC, C11H16ClNO2

31
COC(CCl)(Cc1ccc(N)cc1)OC
C 2.1072 -0.3077 3.3432
O 1.4930 0.5927 2.4351
C 0.8753 0.0016 1.3249
C -0.1217 -1.0929 1.6968
Cl -1.3551 -0.5088 2.8361
C 0.2232 1.1680 0.5786
C -0.6503 0.7621 -0.5763
C -0.1217 0.2588 -1.7660
C -0.9433 -0.1295 -2.8148
C -2.3311 -0.0283 -2.7048
N -3.1572 -0.3609 -3.7826
C -2.8695 0.4773 -1.5221
C -2.0377 0.8628 -0.4789
O 1.8054 -0.7174 0.5387
C 2.9428 0.0161 0.1159
H 2.7375 -1.0291 2.8215
H 2.7211 0.2985 4.0021
H 1.3615 -0.8359 3.9396
H -0.6304 -1.4349 0.8017
H 0.3933 -1.9255 2.1637
H 1.0222 1.8371 0.2577
H -0.3654 1.7153 1.3125
H 0.9486 0.1587 -1.8794
H -0.5070 -0.5087 -3.7303
H -4.0965 -0.6080 -3.5187
H -2.7636 -1.0468 -4.4051
H -3.9430 0.5735 -1.4208
H -2.4772 1.2444 0.4334
H 3.6445 -0.7159 -0.2733
H 3.3976 0.5558 0.9459
H 2.6976 0.7278 -0.6745

Rotational constants (GHz): 0.937, 0.331, 0.268

### COC(CCl)(OC)S(C)(=O)=O, C5H11ClO4S

22
COC(CCl)(OC)S(C)(=O)=O
C 1.7192 1.2563 -0.7615
O 0.3857 0.9361 -0.3649
C 0.2249 -0.3443 0.1339
C 1.1232 -0.7136 1.3127
Cl 1.1743 0.5334 2.5746
O 0.4907 -1.3577 -0.7741
C -0.0153 -1.2365 -2.1130
S -1.5710 -0.4319 0.6155
C -1.9761 1.1433 1.2978
O -1.6688 -1.4265 1.6439
O -2.3183 -0.5817 -0.5994
H 2.3623 1.3726 0.1102
H 1.6534 2.2006 -1.2910
H 2.1219 0.4910 -1.4243
H 0.7597 -1.6324 1.7581
H 2.1342 -0.8512 0.9426
H -0.9304 -1.8086 -2.2165
H 0.7621 -1.6369 -2.7580
H -0.2105 -0.1975 -2.3626
H -1.3792 1.3171 2.1861
H -3.0329 1.0636 1.5458
H -1.8090 1.9047 0.5442

Rotational constants (GHz): 1.020, 0.854, 0.623